# Enthalpies of homolysis, calculated (gas phase, 298.15 K, ±2 kJ/mol)

## C(=Cn1cnnc1)Cc1cncnc1

| bond | radicals formed | enthalpy of homolysis (kJ/mol) |
| --- | --- | --- |
| C-H | [CH](C=Cn1cnnc1)c1cncnc1 + hydrogen atom ([H]) | 337 |
| C-C | [CH2]C=Cn1cnnc1 + [c]1cncnc1 | 367 |
| C-C | [CH]=Cn1cnnc1 + [CH2]c1cncnc1 | 378 |
| C-N | [CH]=CCc1cncnc1 + C1=NN=C[N]1 | 420 |
| C-H | [c]1ncncc1CC=Cn1cnnc1 + hydrogen atom ([H]) | 446 |
| C-H | [c]1ncc(CC=Cn2cnnc2)cn1 + hydrogen atom ([H]) | 458 |
| C-H | [C](=Cn1cnnc1)Cc1cncnc1 + hydrogen atom ([H]) | 459 |
| C-H | [C](=CCc1cncnc1)n1cnnc1 + hydrogen atom ([H]) | 461 |
| C-H | [c]1nncn1C=CCc1cncnc1 + hydrogen atom ([H]) | 494 |

## CCCC(C)CC(F)(F)F

| bond | radicals formed | enthalpy of homolysis (kJ/mol) |
| --- | --- | --- |
| C-C | [CH2]CC + C[CH]CC(F)(F)F | 362 |
| C-C | CCC[CH]CC(F)(F)F + methyl radical ([CH3]) | 366 |
| C-C | ethyl radical ([CH2]C) + [CH2]C(C)CC(F)(F)F | 370 |
| C-C | methyl radical ([CH3]) + [CH2]CC(C)CC(F)(F)F | 371 |
| C-C | C[CH]CCC + [CH2]C(F)(F)F | 377 |
| C-H | CCC[C](C)CC(F)(F)F + hydrogen atom ([H]) | 402 |
| C-H | C[CH]CC(C)CC(F)(F)F + hydrogen atom ([H]) | 409 |
| C-H | CC[CH]C(C)CC(F)(F)F + hydrogen atom ([H]) | 413 |
| C-H | CCCC(C)[CH]C(F)(F)F + hydrogen atom ([H]) | 420 |
| C-C | [CH2]C(C)CCC + F[C](F)F | 421 |
| C-H | [CH2]CCC(C)CC(F)(F)F + hydrogen atom ([H]) | 424 |
| C-H | [CH2]C(CCC)CC(F)(F)F + hydrogen atom ([H]) | 426 |
| C-F | CCCC(C)C[C](F)F + fluorine atom ([F]) | 530 |